Reaction enthalpies from bond strengths, computed (gas phase, 298.15 K, bond dissociation enthalpies in kJ/mol, ±1.9 kJ/mol)

CCCS(C)(=O)=O + hydrogen sulfide, S -> CS(=O)(=O)CCS + methane, C; broken C-C in CCCS(C)(=O)=O 372.0, S-H in hydrogen sulfide, S 380.5; formed C-S in CS(=O)(=O)CCS 306.2, C-H in methane, C 438.0; ΔH 752.5 - 744.2 = 8.3 kJ/mol